**Vibrations of CC(=O)Oc1ccc2cccc(C(N)=O)c2c1, C13H11NO3, calculated (isolated molecules, harmonic)**

Harmonic vibrations (cm^-1): 26, 51, 61, 67, 86, 112, 166, 170, 198, 284, 306, 328, 350, 356, 393, 443, 464, 499, 517, 535, 570, 575, 598, 616, 644, 671, 711, 758, 764, 777, 804, 846, 864, 882, 924, 941, 960, 973, 993, 1027, 1032, 1071, 1086, 1103, 1159, 1171, 1188, 1230, 1250, 1259, 1277, 1349, 1376, 1403, 1409, 1413, 1479, 1480, 1487, 1497, 1550, 1621, 1629, 1640, 1676, 1752, 1819, 3067, 3142, 3179, 3184, 3185, 3188, 3207, 3216, 3236, 3598, 3734
Zero-point energy: 5.868 eV
Entropy at 298.15 K (vibrations below 60 cm^-1 counted as 60): 516.3 J/(mol K)
Rotational constants (GHz): 0.800, 0.307, 0.236